Geometry, calculated (gas phase, Å, at the energy minimum)

23
C8H9F3O2Si
F -2.545 0.842 -2.796
H 3.492 1.891 -0.336
F -3.241 -1.174 -3.058
H -1.055 1.128 -0.156
Si -2.659 -0.772 -0.077
C 3.143 -0.391 2.135
H 1.139 1.298 -0.705
H 3.700 -0.867 2.930
F -4.645 0.459 -3.070
H 4.793 0.821 1.475
O -0.213 -0.527 0.795
H 1.323 -1.467 2.559
C 1.689 0.820 0.091
C -0.982 0.041 -0.259
H -3.269 -0.463 1.218
H -0.532 -0.171 -1.233
O -3.724 -0.102 -1.183
H -2.558 -2.218 -0.308
C 1.816 -0.734 1.937
C 3.027 1.155 0.304
C -3.546 0.001 -2.493
C 1.090 -0.127 0.913
C 3.758 0.557 1.318
SMILES: FC(F)(F)O[SiH2]COc1ccccc1

22
C9H10FNO
H 2.481 0.689 -1.944
H 0.177 1.002 1.838
C -0.267 -1.016 2.430
H 0.113 -0.887 3.433
C -0.230 0.045 1.536
C -1.291 -2.402 0.749
C -0.723 -0.108 0.239
H 2.361 2.597 -0.990
C -0.647 1.042 -0.729
C 1.412 0.494 -1.981
H 1.197 -0.546 -1.745
H -1.200 0.815 -1.641
O 0.831 3.255 0.170
H -1.704 -3.352 0.439
C 1.338 2.476 -0.606
H -1.059 1.948 -0.289
C -0.797 -2.243 2.037
N 0.732 1.353 -1.092
C -1.252 -1.336 -0.147
H -0.825 -3.069 2.734
H -1.639 -1.458 -1.151
F 0.993 0.701 -3.291
SMILES: O=CN(CF)Cc1ccccc1